## Calculated tautomers (isolated molecules, 298.15 K, ±1.4 to 3 kJ/mol)

tautomer A                tautomer B                ΔH (A to B) (kJ/mol)  ΔG (A to B) (kJ/mol)
CN(C)C1CNC1=O             CN(C)C1=C(O)NC1           128.1                 125.6
CN(C)C1CNC1=O             CN(C)C1CN=C1O             66.8                  67.8
CN(C)c1cc(C#N)n[nH]1      CN(C)c1cc(C#N)[nH]n1      -5.0                  -5.3
O=C=CC=CB(O)O             OC#CC=CB(O)O              135.8                 132.0
CC(N)C(=O)OCC(N)=O        CC(=N)C(O)OC=C(N)O        169.4                 169.3
CC(N)C(=O)OCC(N)=O        CC(N)=C(O)OCC(=N)O        151.9                 150.9
CC(N)C(=O)OCC(N)=O        C=C(N)C(O)OCC(N)=O        93.2                  93.6
CC(N)C(=O)OCC(N)=O        CC(N)C(=O)OCC(=N)O        51.1                  48.6
CN(C)CS(=O)(=O)NCC(N)=O   CN(C)CS(=O)(=O)NCC(=N)O   48.2                  49.9
CN(C)CS(=O)(=O)NCC(N)=O   CN(C)CS(=O)(=O)NC=C(N)O   97.3                  97.0
CCCC(=O)N(C)CBr           CCC=C(O)N(C)CBr           90.7                  92.8
C#CCC(O)=CC(=O)CP(C)C     C#CC=C(O)CC(O)=CP(C)C     63.1                  61.6
C#CCC(O)=CC(=O)CP(C)C     C#CCC(=O)C=C(O)CP(C)C     6.0                   4.8
C#CCC(O)=CC(=O)CP(C)C     C#CC=C(O)CC(=O)CP(C)C     25.8                  26.6
C#CCC(O)=CC(=O)CP(C)C     C#CC=C(O)C=C(O)CP(C)C     56.0                  55.4
O=CCOc1cccc(-c2ccccc2)c1  OC=COc1cccc(-c2ccccc2)c1  20.8                  21.2
C=CC(OC=CSC)C(N)=O        C=CC(OC=CSC)=C(N)O        80.8                  79.7
C=CC(OC=CSC)C(N)=O        C=CC(OC=CSC)C(=N)O        56.4                  56.7
CC(=O)Nc1cocc1S(C)(=O)=O  C=C(O)Nc1cocc1S(C)(=O)=O  109.1                 110.8
CC(=O)Nc1cocc1S(C)(=O)=O  CC(O)=Nc1cocc1S(C)(=O)=O  52.1                  52.5
C=Cc1cc(C(C)=O)n[nH]1     C=Cc1cc(C(=C)O)[nH]n1     49.0                  52.3
C=Cc1cc(C(C)=O)n[nH]1     C=CC1=CC(C(C)=O)N=N1      123.4                 124.3
C=Cc1cc(C(C)=O)n[nH]1     CC=C1C=C(C(C)=O)N=N1      88.6                  88.7
C=Cc1cc(C(C)=O)n[nH]1     C=CC1=CC(=C(C)O)N=N1      88.3                  91.9
NCc1nc[nH]n1              NCc1nnc[nH]1              17.0                  17.8
NCc1nc[nH]n1              NCc1ncn[nH]1              -6.7                  -5.4